Distorted molecules, calculated positions (Å) and forces (kJ/mol/Å, ±0.9). Atoms in the order of the SMILES, hydrogens last

Cc1ccc([C@H](N)C(=O)NCC(F)(F)F)cc1

Energy above the relaxed shape: 252.0 kJ/mol

{"atoms": ["C", "C", "C", "C", "C", "C", "N", "C", "O", "N", "C", "C", "F", "F", "F", "C", "C", "H", "H", "H", "H", "H", "H", "H", "H", "H", "H", "H", "H", "H"],
 "positions": [[-1.707, -3.706, 2.586], [-0.841, -2.746, 1.669], [-0.18, -1.602, 2.223], [0.586, -0.783, 1.462], [0.533, -0.953, 0.061], [1.229, -0.108, -0.866], [2.34, 0.687, -0.098], [0.274, 0.874, -1.508], [-0.41, 0.536, -2.437], [0.172, 2.16, -0.781], [-0.853, 3.095, -1.301], [-0.119, 4.303, -1.973], [-0.961, 5.132, -2.222], [0.553, 3.914, -3.006], [0.663, 4.794, -1.088], [-0.165, -2.079, -0.515], [-0.832, -2.971, 0.25], [-1.677, -4.778, 2.216], [-2.76, -3.37, 2.623], [-1.327, -3.577, 3.557], [-0.285, -1.543, 3.325], [1.012, 0.083, 1.891], [1.695, -0.613, -1.669], [2.811, 0.043, 0.385], [2.957, 1.169, -0.834], [0.821, 2.243, -0.089], [-1.345, 3.518, -0.374], [-1.358, 2.612, -2.042], [-0.091, -2.257, -1.527], [-1.353, -3.83, -0.075]],
 "forces": [[27.8, 54.8, -224.9], [-97.3, -21.3, -11.6], [-160.5, -321.7, 137.4], [-79.4, 46.9, -201.3], [-110.3, -275.5, 84.8], [262.5, 339.5, 61.4], [-276.4, 315.1, -453.9], [-18.2, 250.7, 227.5], [-28.7, 41.1, -40.7], [-277.7, -361.6, -520.9], [381.9, 157.0, 342.4], [32.1, -670.4, 319.4], [-502.0, 558.1, -278.9], [118.7, -13.1, -191.0], [300.0, 151.0, 199.9], [122.3, 173.0, 157.9], [-3.0, 51.0, 345.5], [9.1, 129.0, 57.6], [43.3, -16.8, -26.0], [44.4, -41.4, 131.1], [35.2, 40.7, -78.3], [66.3, 61.4, 22.7], [22.2, -89.5, -78.4], [258.7, -278.6, 209.4], [-103.6, -119.4, 161.0], [172.6, 83.6, 218.1], [-24.8, -48.7, -151.4], [-197.9, -135.7, -137.2], [12.0, 2.5, -207.1], [-29.2, -61.9, -74.4]]}

C=CC/C=C/CO[C@H](F)C=C

Energy above the relaxed shape: 22.8 kJ/mol

{"atoms": ["C", "C", "C", "C", "C", "C", "O", "C", "F", "C", "C", "H", "H", "H", "H", "H", "H", "H", "H", "H", "H", "H", "H", "H"],
 "positions": [[-2.949, -0.25, 2.739], [-2.281, -0.636, 1.654], [-1.194, -1.707, 1.73], [0.143, -1.16, 1.209], [0.464, 0.122, 1.034], [1.825, 0.571, 0.613], [1.793, 1.277, -0.636], [1.547, 0.469, -1.72], [2.652, -0.362, -1.925], [1.354, 1.32, -2.924], [0.303, 1.185, -3.726], [-2.735, -0.68, 3.709], [-3.725, 0.498, 2.686], [-2.515, -0.182, 0.697], [-1.486, -2.493, 0.986], [-1.109, -2.11, 2.647], [0.906, -1.914, 1.039], [-0.276, 0.899, 1.194], [2.512, -0.274, 0.542], [2.232, 1.292, 1.317], [0.704, -0.205, -1.548], [2.128, 2.054, -3.11], [0.176, 1.806, -4.601], [-0.461, 0.445, -3.527]],
 "forces": [[-10.1, 10.8, -4.4], [35.9, -60.6, 72.2], [-51.3, 211.7, -508.3], [-23.8, -46.0, 66.8], [-12.4, -2.0, 0.4], [-3.2, -4.7, -9.7], [2.3, 2.5, -1.6], [-1.3, -1.9, 2.3], [1.2, -0.3, -0.8], [4.2, 2.1, -0.3], [-3.9, -0.1, -3.4], [-1.0, 1.2, -0.1], [-3.0, 3.1, 2.6], [16.3, -16.4, -2.6], [21.0, 26.7, 75.6], [25.7, -130.6, 305.7], [4.1, 3.5, -4.0], [2.1, 0.7, 4.2], [-1.4, 0.7, 0.3], [-1.2, 0.1, 2.3], [-0.2, 0.6, -0.1], [-1.3, -1.1, 0.6], [0.5, -0.8, 1.7], [0.7, 0.7, 0.3]]}

[N-]=[N+]=Nc1ccc(S)cc1

Energy above the relaxed shape: 308.5 kJ/mol

{"atoms": ["N", "N", "N", "C", "C", "C", "C", "S", "C", "C", "H", "H", "H", "H", "H"],
 "positions": [[-3.466, -1.832, -1.765], [-2.979, -1.074, -0.959], [-2.502, -0.002, -0.319], [-1.206, -0.043, -0.083], [-0.63, 0.92, 0.655], [0.788, 1.196, 0.982], [1.467, 0.234, 0.224], [3.279, 0.426, 0.631], [1.199, -0.76, -0.508], [-0.209, -0.873, -0.642], [-1.405, 1.62, 1.046], [1.058, 1.967, 1.595], [3.166, 1.511, 1.363], [1.934, -1.461, -1.034], [-0.519, -1.748, -1.389]],
 "forces": [[237.8, 386.1, 455.6], [-93.0, -80.1, -308.0], [-503.3, -315.0, -212.0], [578.1, -195.7, -95.4], [40.1, 502.1, 382.1], [-610.1, -479.2, -453.7], [738.2, 670.8, 630.6], [7.0, -86.5, -84.8], [-360.1, -476.9, -385.6], [-103.5, -395.2, -341.3], [75.2, -24.8, 6.9], [96.0, 148.3, 116.0], [-4.8, 46.9, 27.8], [-124.9, 121.7, 97.0], [27.1, 177.3, 165.0]]}

O=C1[C@H](Cl)CC[C@H]1c1ccco1

Energy above the relaxed shape: 739.1 kJ/mol

{"atoms": ["O", "C", "C", "Cl", "C", "C", "C", "C", "C", "C", "C", "O", "H", "H", "H", "H", "H", "H", "H", "H", "H"],
 "positions": [[1.732, 1.665, 0.864], [0.964, 0.597, 0.964], [0.644, 0.038, 2.365], [2.012, -0.742, 2.998], [-0.297, -0.921, 2.199], [0.296, -1.757, 0.636], [0.736, -0.54, -0.147], [0.05, 0.256, -1.065], [0.133, 0.62, -2.402], [-0.923, 1.186, -2.883], [-2.049, 1.202, -1.811], [-1.276, 0.696, -0.757], [0.418, 1.066, 3.233], [-1.301, -0.409, 1.805], [-0.512, -1.666, 2.693], [-0.633, -2.038, -0.035], [1.131, -2.31, 0.768], [1.681, -0.749, -0.704], [1.168, 0.595, -3.118], [-1.287, 1.623, -3.831], [-2.95, 1.432, -1.662]],
 "forces": [[-416.4, -478.5, -5.1], [617.8, 368.9, 53.9], [124.6, 649.7, 270.4], [257.4, -62.1, 76.9], [-430.7, 287.0, -988.4], [-590.8, 414.6, -94.5], [327.5, 165.7, 231.6], [-592.7, 194.4, -410.6], [825.2, -204.0, -74.6], [-995.5, 331.8, -34.6], [1390.8, -307.9, -259.6], [-93.3, -103.8, 145.1], [30.0, -297.5, -278.3], [180.6, -114.0, 73.9], [-158.0, -659.4, 578.0], [173.6, -80.7, 197.0], [178.5, -238.8, 62.9], [-19.2, 35.5, 82.2], [-284.6, -31.1, 229.1], [127.8, -55.8, 32.1], [-652.3, 186.2, 112.8]]}